Bond strengths of CC(=O)OCNC(=O)c1cccc(C#N)c1 (computed, isolated molecules, 298.15 K, machine-learned potential, ±0.6 kcal/mol)

| bond | radicals formed | bond dissociation enthalpy (kcal/mol) |
| --- | --- | --- |
| C-O | CC([O])=O + [CH2]NC(=O)c1cccc(C#N)c1 | 85.7 |
| C-C | methyl radical ([CH3]) + N#Cc1cccc(C(=O)NCO[C]=O)c1 | 95.7 |
| C-H | CC(=O)O[CH]NC(=O)c1cccc(C#N)c1 + hydrogen atom ([H]) | 97.8 |
| C-N | [CH2]OC(C)=O + N#Cc1cccc(C([NH])=O)c1 | 98.2 |
| C-H | [CH2]C(=O)OCNC(=O)c1cccc(C#N)c1 + hydrogen atom ([H]) | 98.5 |
| C-N | CC(=O)OC[NH] + N#Cc1cccc([C]=O)c1 | 99.3 |
| C-O | acetyl radical (C[C]=O) + N#Cc1cccc(C(=O)NC[O])c1 | 101.2 |
| C-C | CC(=O)OCN[C]=O + N#Cc1c[c]ccc1 | 101.6 |
| N-H | CC(=O)OC[N]C(=O)c1cccc(C#N)c1 + hydrogen atom ([H]) | 109.1 |
| C-H | CC(=O)OCNC(=O)c1[c]ccc(C#N)c1 + hydrogen atom ([H]) | 111.6 |
| C-H | CC(=O)OCNC(=O)c1[c]c(C#N)ccc1 + hydrogen atom ([H]) | 112.9 |
| C-H | CC(=O)OCNC(=O)c1c[c]cc(C#N)c1 + hydrogen atom ([H]) | 113.5 |
| C-H | CC(=O)OCNC(=O)c1cc[c]c(C#N)c1 + hydrogen atom ([H]) | 114.8 |
| C-C | CC(=O)OCNC(=O)c1c[c]ccc1 + [C]#N | 132.8 |